Enthalpies of isomers of C7H14BrN (computed, isolated molecules, 298.15 K, from a machine-learned potential, ±0.008 eV):

isomer	enthalpy above the lowest of these (eV)
N[C@H]1CCCC[C@H](Br)C1	0.000
N[C@H]1CCCC[C@@H](Br)C1	0.023